Calculated bond strengths (isolated molecules, 298.15 K, ±2 kJ/mol)

O=C(O)C1CCC(=O)C(Cc2ccccc2)C1:

bond: radicals formed | bond dissociation enthalpy (kJ/mol)
- C-C: O=C1[CH]CC(C(=O)O)CC1 + [CH2]c1ccccc1 (benzyl radical) | 292
- C-H: O=C1CCC(C(=O)O)C[C]1Cc1ccccc1 + [H] (hydrogen atom) | 367
- C-H: O=C1CCC(C(=O)O)CC1[CH]c1ccccc1 + [H] (hydrogen atom) | 373
- C-C: O=[C]O + O=C1CC[CH]CC1Cc1ccccc1 | 383
- C-H: O=C(O)[C]1CCC(=O)C(Cc2ccccc2)C1 + [H] (hydrogen atom) | 385
- C-H: O=C(O)C1C[CH]C(=O)C(Cc2ccccc2)C1 + [H] (hydrogen atom) | 386
- C-H: O=C(O)C1[CH]CC(=O)C(Cc2ccccc2)C1 + [H] (hydrogen atom) | 416
- C-H: O=C(O)C1[CH]C(Cc2ccccc2)C(=O)CC1 + [H] (hydrogen atom) | 417
- C-C: [CH2]C1CC(C(=O)O)CCC1=O + [c]1ccccc1 (phenyl radical) | 434
- C-O: O=[C]C1CCC(=O)C(Cc2ccccc2)C1 + [OH] (hydroxyl radical) | 457
- O-H: [O]C(=O)C1CCC(=O)C(Cc2ccccc2)C1 + [H] (hydrogen atom) | 460
- C-H: O=C(O)C1CCC(=O)C(Cc2[c]cccc2)C1 + [H] (hydrogen atom) | 471
- C-H: O=C(O)C1CCC(=O)C(Cc2c[c]ccc2)C1 + [H] (hydrogen atom) | 472
- C-H: O=C(O)C1CCC(=O)C(Cc2cc[c]cc2)C1 + [H] (hydrogen atom) | 474

C=CC(OC#N)C1CO1:

- C-O: C=C[CH]C1CO1 + N#C[O] | 213
- C-C: C=C[CH]OC#N + [CH]1CO1 | 344
- C-H: C=C[C](OC#N)C1CO1 + [H] (hydrogen atom) | 357
- C-C: [CH]=C (vinyl radical) + N#CO[CH]C1CO1 | 421
- C-H: C=CC(OC#N)[C]1CO1 + [H] (hydrogen atom) | 434
- C-H: C=CC(OC#N)C1[CH]O1 + [H] (hydrogen atom) | 438
- C-O: C=CC([O])C1CO1 + [C]#N | 461
- C-H: C=[C]C(OC#N)C1CO1 + [H] (hydrogen atom) | 463
- C-H: [CH]=CC(OC#N)C1CO1 + [H] (hydrogen atom) | 468

C=CC=C(C)[N+](=O)[O-]:

- C-N: C=CC=[C]C + O=[N+][O-] | 296
- C-H: [CH2]C(=CC=C)[N+](=O)[O-] + [H] (hydrogen atom) | 359
- C-H: C=[C]C=C(C)[N+](=O)[O-] + [H] (hydrogen atom) | 407
- C-H: C=C[C]=C(C)[N+](=O)[O-] + [H] (hydrogen atom) | 436
- C-C: C=CC=[C][N+](=O)[O-] + [CH3] (methyl radical) | 457
- C-H: [CH]=CC=C(C)[N+](=O)[O-] + [H] (hydrogen atom) | 470
- C-C: [CH]=C (vinyl radical) + [CH]=C(C)[N+](=O)[O-] | 495

NS(=O)(=O)c1nc(Cl)n[nH]1:

- N-S: [NH2] (amino radical) + O=[S](=O)c1nc(Cl)n[nH]1 | 335
- C-S: N[S](=O)=O + Clc1n[c][nH]n1 | 356
- C-Cl: NS(=O)(=O)c1n[c]n[nH]1 + [Cl] (chlorine atom) | 415
- N-H: NS(=O)(=O)C1=NC(Cl)=N[N]1 + [H] (hydrogen atom) | 449
- N-H: [NH]S(=O)(=O)c1nc(Cl)n[nH]1 + [H] (hydrogen atom) | 454

C=Cc1cc2cccc(CO)c2[nH]1:

- C-O: [CH2]c1cccc2cc(C=C)[nH]c12 + [OH] (hydroxyl radical) | 347
- C-H: C=Cc1cc2cccc([CH]O)c2[nH]1 + [H] (hydrogen atom) | 349
- N-H: C=CC1=Cc2cccc(CO)c2[N]1 + [H] (hydrogen atom) | 397
- C-C: C=Cc1cc2ccc[c]c2[nH]1 + [CH2]O | 431
- C-H: C=[C]c1cc2cccc(CO)c2[nH]1 + [H] (hydrogen atom) | 434
- O-H: C=Cc1cc2cccc(C[O])c2[nH]1 + [H] (hydrogen atom) | 440
- C-H: [CH]=Cc1cc2cccc(CO)c2[nH]1 + [H] (hydrogen atom) | 465
- C-H: C=Cc1cc2cc[c]c(CO)c2[nH]1 + [H] (hydrogen atom) | 473
- C-H: C=Cc1cc2c[c]cc(CO)c2[nH]1 + [H] (hydrogen atom) | 473
- C-H: C=Cc1cc2[c]ccc(CO)c2[nH]1 + [H] (hydrogen atom) | 474
- C-H: C=Cc1[c]c2cccc(CO)c2[nH]1 + [H] (hydrogen atom) | 502
- C-C: [CH]=C (vinyl radical) + OCc1cccc2c[c][nH]c12 | 523

CC(=O)NCC(=O)CN(C)C:

- C-N: [CH2]C(=O)CNC(C)=O + C[N]C | 305
- C-H: CC(=O)NCC(=O)[CH]N(C)C + [H] (hydrogen atom) | 323
- C-C: [CH2]NC(C)=O + CN(C)C[C]=O | 324
- C-C: CC(=O)NC[C]=O + [CH2]N(C)C | 325
- C-N: C[N]CC(=O)CNC(C)=O + [CH3] (methyl radical) | 329
- C-H: CC(=O)N[CH]C(=O)CN(C)C + [H] (hydrogen atom) | 338
- C-C: [CH3] (methyl radical) + CN(C)CC(=O)CN[C]=O | 372
- C-N: CC([NH])=O + [CH2]C(=O)CN(C)C | 380
- C-H: [CH2]N(C)CC(=O)CNC(C)=O + [H] (hydrogen atom) | 392
- C-N: C[C]=O (acetyl radical) + CN(C)CC(=O)C[NH] | 407
- C-H: [CH2]C(=O)NCC(=O)CN(C)C + [H] (hydrogen atom) | 412
- N-H: CC(=O)[N]CC(=O)CN(C)C + [H] (hydrogen atom) | 449

C#CC(F)CS(C)=O:

- C-S: C#CC([CH2])F + C[S]=O | 228
- C-S: C#CC(F)C[S]=O + [CH3] (methyl radical) | 228
- C-C: C#C[CH]F + [CH2]S(C)=O | 333
- C-H: C#C[C](F)CS(C)=O + [H] (hydrogen atom) | 367
- C-F: C#C[CH]CS(C)=O + [F] (fluorine atom) | 407
- C-H: C#CC(F)[CH]S(C)=O + [H] (hydrogen atom) | 419
- C-H: C#CC(F)CS([CH2])=O + [H] (hydrogen atom) | 425
- C-C: [C]#C + CS(=O)C[CH]F | 503
- C-H: [C]#CC(F)CS(C)=O + [H] (hydrogen atom) | 560

COC(C)c1c[nH]cn1:

- C-O: C[O] (methoxy radical) + C[CH]c1c[nH]cn1 | 317
- C-C: CO[CH]c1c[nH]cn1 + [CH3] (methyl radical) | 326
- C-O: [CH3] (methyl radical) + CC([O])c1c[nH]cn1 | 352
- C-H: CO[C](C)c1c[nH]cn1 + [H] (hydrogen atom) | 362
- N-H: COC(C)C1=C[N]C=N1 + [H] (hydrogen atom) | 394
- C-H: [CH2]OC(C)c1c[nH]cn1 + [H] (hydrogen atom) | 401
- C-H: [CH2]C(OC)c1c[nH]cn1 + [H] (hydrogen atom) | 432
- C-C: C[CH]OC + [c]1c[nH]cn1 | 438
- C-H: COC(C)c1c[nH][c]n1 + [H] (hydrogen atom) | 488
- C-H: COC(C)c1[c][nH]cn1 + [H] (hydrogen atom) | 507